Reaction enthalpies from bond strengths (calculated, gas phase, 298.15 K, bond dissociation enthalpies in kcal/mol, ±0.5 kcal/mol):

COC(=O)C=NC(=O)C[SiH3] + hydrogen peroxide, OO -> methyl hydroperoxide, COO + O=C(O)C=NC(=O)C[SiH3]: ΔH -2.8 kcal/mol
  broken: O-C in COC(=O)C=NC(=O)C[SiH3] 92.8, O-O in hydrogen peroxide, OO 50.1
  formed: O-O in methyl hydroperoxide, COO 44.1, C-O in O=C(O)C=NC(=O)C[SiH3] 101.6